# Computed vibrations (isolated molecules, harmonic)

## COCC[C@H](F)S(C)(=O)=O, C5H11FO3S

Vibrational wavenumbers, cm⁻¹: 42, 56, 81, 107, 148, 184, 216, 218, 244, 267, 313, 327, 375, 458, 508, 532, 560, 754, 782, 842, 934, 972, 983, 1005, 1053, 1125, 1133, 1173, 1186, 1193, 1212, 1255, 1262, 1308, 1351, 1363, 1385, 1410, 1424, 1459, 1465, 1474, 1483, 1501, 1513, 1532, 2996, 3002, 3035, 3058, 3065, 3070, 3106, 3128, 3145, 3170, 3185
Zero-point energy: 106.0 kcal/mol
Entropy at 298.15 K (vibrations below 60 cm^-1 counted as 60): 452.2 J/(mol K)
Rotational constants (GHz): 2.400, 0.573, 0.558

## COCC[C@H](F)SC, C5H11FOS

Vibrational wavenumbers, cm⁻¹: 49, 65, 82, 114, 151, 172, 222, 248, 294, 314, 402, 471, 541, 740, 769, 852, 922, 971, 982, 986, 1049, 1116, 1126, 1174, 1189, 1210, 1259, 1261, 1312, 1354, 1367, 1406, 1425, 1469, 1477, 1482, 1494, 1500, 1513, 1531, 2993, 2999, 3035, 3052, 3054, 3062, 3094, 3118, 3143, 3144, 3156
Zero-point energy: 99.9 kcal/mol
Entropy at 298.15 K (vibrations below 60 cm^-1 counted as 60): 424.5 J/(mol K)
Rotational constants (GHz): 3.745, 0.733, 0.713

## COCC[C@H](F)c1ccc(OC)cc1, C11H15FO2

Vibrational wavenumbers, cm⁻¹: 29, 33, 67, 94, 108, 125, 164, 179, 234, 245, 268, 297, 309, 339, 409, 420, 450, 477, 551, 580, 593, 646, 719, 744, 819, 826, 848, 878, 920, 951, 982, 1030, 1045, 1047, 1082, 1097, 1112, 1130, 1171, 1183, 1186, 1194, 1209, 1214, 1247, 1253, 1283, 1287, 1326, 1337, 1345, 1393, 1404, 1428, 1458, 1480, 1482, 1482, 1500, 1506, 1512, 1518, 1529, 1557, 1632, 1666, 2986, 2995, 3021, 3023, 3049, 3052, 3089, 3092, 3111, 3139, 3159, 3176, 3188, 3208, 3220
Zero-point energy: 153.2 kcal/mol
Entropy at 298.15 K (vibrations below 60 cm^-1 counted as 60): 498.1 J/(mol K)
Rotational constants (GHz): 1.017, 0.390, 0.310

## COc1ccc([C@H](C)F)cc1, C9H11FO

Vibrational wavenumbers, cm⁻¹: 32, 74, 116, 165, 216, 246, 256, 276, 336, 415, 427, 452, 492, 556, 590, 647, 729, 744, 824, 830, 849, 912, 947, 982, 1025, 1031, 1083, 1105, 1120, 1145, 1183, 1194, 1214, 1249, 1285, 1328, 1340, 1361, 1395, 1413, 1457, 1480, 1492, 1501, 1507, 1518, 1558, 1633, 1667, 3022, 3047, 3062, 3090, 3133, 3136, 3159, 3172, 3187, 3207, 3220
Zero-point energy: 114.1 kcal/mol
Entropy at 298.15 K (vibrations below 60 cm^-1 counted as 60): 420.7 J/(mol K)
Rotational constants (GHz): 3.231, 0.533, 0.501

## COc1ccc([C@H](F)CC(C)=O)cc1, C11H13FO2

Vibrational wavenumbers, cm⁻¹: 26, 30, 56, 86, 121, 145, 157, 170, 226, 249, 276, 320, 346, 419, 421, 455, 478, 497, 555, 583, 608, 646, 725, 745, 822, 829, 845, 848, 905, 956, 966, 981, 1029, 1031, 1064, 1083, 1106, 1130, 1183, 1191, 1197, 1210, 1214, 1247, 1287, 1321, 1330, 1339, 1385, 1401, 1410, 1458, 1463, 1473, 1480, 1486, 1507, 1518, 1558, 1632, 1667, 1773, 3023, 3035, 3042, 3086, 3091, 3108, 3112, 3159, 3165, 3189, 3191, 3208, 3222
Zero-point energy: 137.7 kcal/mol
Entropy at 298.15 K (vibrations below 60 cm^-1 counted as 60): 493.5 J/(mol K)
Rotational constants (GHz): 1.146, 0.375, 0.325